## Reaction energies, computed (gas phase, 298.15 K, from a machine-learned potential, ±0.6 kcal/mol)

{"reaction": "C1CC2CSCCC2O1 + ClCl → ClC1SCCC2OCCC21 + Cl", "type": "chlorination of a saturated carbon", "reaction_enthalpy_kcal_per_mol": -28.4}
{"reaction": "C1CC2CSCCC2O1 + OO → O=S1CCC2OCCC2C1 + O", "type": "oxidation of the sulfur atom with hydrogen peroxide", "reaction_enthalpy_kcal_per_mol": -53.0}